## Geometry, calculated (isolated molecules, Å, at the energy minimum)

### O=C(/C=C(/O)F)Cc1ccc(F)cc1, C10H8F2O2

22
O=C(/C=C(/O)F)Cc1ccc(F)cc1 C10H8F2O2
O -1.3859 -0.3652 -2.6581
C -1.2780 -0.7154 -1.4958
C -2.4035 -0.4791 -0.5832
C -2.5170 -0.8306 0.7036
O -3.5466 -0.6097 1.5175
F -1.5906 -1.4798 1.3752
C 0.0225 -1.3235 -1.0066
C 0.8695 -0.2724 -0.3248
C 1.3062 -0.4314 0.9878
C 2.0916 0.5380 1.6045
C 2.4281 1.6676 0.8851
F 3.1842 2.6107 1.4723
C 2.0137 1.8617 -0.4207
C 1.2318 0.8832 -1.0200
H -3.2415 0.0386 -1.0279
H -4.2247 -0.1219 1.0419
H -0.1580 -2.1546 -0.3294
H 0.5304 -1.6968 -1.8944
H 1.0326 -1.3202 1.5391
H 2.4373 0.4252 2.6211
H 2.3024 2.7591 -0.9473
H 0.8953 1.0166 -2.0399

Rotational constants (GHz): 1.112, 0.407, 0.342

### O=C(/C=C(\O)F)Cc1ccc(F)cc1, C10H8F2O2

22
O=C(/C=C(\O)F)Cc1ccc(F)cc1 C10H8F2O2
O 0.8518 -2.4052 -0.5508
C 0.1032 -1.5112 -0.9883
C 0.3858 -0.8144 -2.2088
C 1.5140 -1.1744 -2.8770
O 2.3482 -2.0859 -2.5064
F 1.8525 -0.5956 -4.0048
C -1.1137 -1.1119 -0.1909
C -0.7819 0.0732 0.6861
C 0.1627 -0.0580 1.7056
C 0.4953 1.0224 2.5112
C -0.1291 2.2359 2.2799
F 0.1855 3.2842 3.0575
C -1.0664 2.4045 1.2796
C -1.3863 1.3104 0.4814
H -0.2506 -0.0358 -2.5906
H 1.9510 -2.4312 -1.6322
H -1.4069 -1.9681 0.4140
H -1.9307 -0.8561 -0.8644
H 0.6446 -1.0137 1.8632
H 1.2222 0.9371 3.3050
H -1.5303 3.3686 1.1354
H -2.1209 1.4253 -0.3046

Rotational constants (GHz): 1.391, 0.307, 0.295

### C=C[C@H](OC(=O)Cc1ccco1)C(F)F, C10H10F2O3

25
C=C[C@H](OC(=O)Cc1ccco1)C(F)F C10H10F2O3
C 1.3427 1.1874 1.1860
C 2.0286 1.3172 0.0536
C 1.6967 0.5962 -1.2177
O 0.5179 -0.1899 -1.0759
C -0.6345 0.3799 -1.4966
O -0.7025 1.4419 -2.0476
C -1.8072 -0.5118 -1.1555
C -1.9782 -0.6327 0.3156
C -1.8085 -1.6469 1.1996
C -2.0858 -1.1016 2.4956
C -2.3982 0.2004 2.2942
O -2.3381 0.5072 0.9701
C 2.7849 -0.3902 -1.5941
F 2.5111 -0.9422 -2.7989
F 3.9602 0.2769 -1.7106
H 0.4797 0.5402 1.2603
H 1.6358 1.7369 2.0681
H 2.8907 1.9689 -0.0009
H 1.5755 1.2989 -2.0431
H -2.6917 -0.0823 -1.6197
H -1.6256 -1.5027 -1.5676
H -1.5177 -2.6540 0.9593
H -2.0603 -1.6116 3.4417
H -2.6795 1.0037 2.9487
H 2.9039 -1.1900 -0.8647

Rotational constants (GHz): 1.117, 0.344, 0.319

### c1cnc2c(c1)CCCC[C@H](CCc1ncon1)C2, C15H19N3O

38
c1cnc2c(c1)CCCC[C@H](CCc1ncon1)C2 C15H19N3O
C 2.5904 -1.9629 3.0024
C 1.9861 -0.8518 3.5729
N 1.3029 0.0528 2.8702
C 1.1800 -0.1242 1.5469
C 1.7321 -1.2275 0.8790
C 2.4531 -2.1465 1.6345
C 1.4772 -1.4788 -0.5783
C 0.2302 -2.3481 -0.7821
C -1.0169 -1.8354 -0.0659
C -1.4146 -0.3945 -0.4244
C -1.0876 0.6626 0.6402
C -1.8463 1.9760 0.3970
C -1.2818 2.9233 -0.6709
C -1.2283 2.3540 -2.0471
N -0.0621 1.9028 -2.6422
C -0.4937 1.5008 -3.7901
O -1.8012 1.6500 -3.9757
N -2.2887 2.2328 -2.7954
C 0.4101 0.9535 0.8320
H 3.1486 -2.6581 3.6121
H 2.0565 -0.6705 4.6377
H 2.9017 -3.0033 1.1466
H 2.3388 -1.9841 -1.0176
H 1.3571 -0.5367 -1.1132
H 0.4443 -3.3608 -0.4317
H 0.0278 -2.4209 -1.8538
H -0.8773 -1.9188 1.0147
H -1.8390 -2.5078 -0.3152
H -0.9561 -0.1239 -1.3780
H -2.4933 -0.3572 -0.5886
H -1.4617 0.2740 1.5935
H -1.8592 2.5379 1.3333
H -2.8850 1.7489 0.1484
H -1.9082 3.8142 -0.6991
H -0.2738 3.2390 -0.4083
H 0.0701 1.0693 -4.5993
H 0.5047 1.8463 1.4517
H 0.8633 1.1739 -0.1364

Rotational constants (GHz): 0.791, 0.233, 0.209

### CC(C)[C@H](N)C(=O)OCS(C)(=O)=O, C7H15NO4S

28
CC(C)[C@H](N)C(=O)OCS(C)(=O)=O C7H15NO4S
C -2.9818 -0.3167 -0.2001
C -1.5281 0.1139 -0.3339
C -1.3049 0.9140 -1.6117
C -1.0983 0.9069 0.9185
N -1.7988 2.1722 1.0087
C 0.4082 1.0719 0.9035
O 1.0076 2.0765 0.6480
O 1.0248 -0.1098 1.2194
C 2.4188 -0.1487 1.0096
S 2.7622 -0.9807 -0.5385
C 2.1728 -2.6194 -0.2544
O 4.1873 -1.0151 -0.6725
O 1.9376 -0.3847 -1.5464
H -3.2900 -0.8862 -1.0764
H -3.1312 -0.9419 0.6810
H -3.6258 0.5563 -0.1104
H -0.8971 -0.7774 -0.3749
H -1.9360 1.8032 -1.6240
H -0.2641 1.2132 -1.7292
H -1.5735 0.3091 -2.4767
H -1.3475 0.3036 1.7932
H -1.6792 2.5720 1.9295
H -1.3853 2.8324 0.3620
H 2.8481 0.8476 0.9153
H 2.8852 -0.7083 1.8160
H 2.7714 -3.0870 0.5220
H 1.1227 -2.5713 0.0207
H 2.2950 -3.1455 -1.1983

Rotational constants (GHz): 1.271, 0.424, 0.382

### C=C(C)C[C@H](Cl)CN, C6H12ClN

20
C=C(C)C[C@H](Cl)CN C6H12ClN
C 0.3822 -0.6615 2.0391
C 0.6345 0.2393 1.0872
C 2.0345 0.6117 0.6971
C -0.4840 0.9411 0.3641
C -0.4665 0.6767 -1.1373
Cl -1.8577 1.5454 -1.8797
C -0.5393 -0.8004 -1.5150
N -1.6730 -1.5457 -1.0049
H 1.1830 -1.1586 2.5693
H -0.6317 -0.9115 2.3220
H 2.2445 0.3428 -0.3397
H 2.7650 0.1117 1.3289
H 2.1814 1.6899 0.7813
H -0.4083 2.0194 0.5197
H -1.4456 0.6239 0.7674
H 0.4151 1.1209 -1.5962
H -0.5317 -0.8758 -2.6019
H 0.3725 -1.2776 -1.1507
H -2.5385 -1.0844 -1.2537
H -1.6365 -1.6072 0.0031

Rotational constants (GHz): 2.455, 1.047, 0.887